Molecules in contact (calculated, gas phase, best geometry found, against the relaxed molecules far apart, machine-learned potential, ±0.4 kJ/mol)

pair: interaction energy (kJ/mol) | closest contact
- Br[C@@H]1CS1 with hydrogen fluoride, F: -27 | S···H 2.21 Å
- methanethiol, CS with formaldehyde, C=O: -15 | H···O 2.44 Å
- O=CCO[SiH3] with benzene, c1ccccc1: -16 | H···C 2.79 Å

9
Br[C@@H]1CS1 and F, interaction energy -27 kJ/mol
Br 1.1669 -0.3056 2.4827
C 0.5116 -0.2416 0.6935
C -0.3184 0.9036 0.2833
S -1.2037 -0.6890 0.3818
H 1.2318 -0.6450 -0.0016
H -0.5977 1.6113 1.0495
H -0.1822 1.2925 -0.7159
F -0.0340 -0.9023 -2.4620
H -0.5744 -1.0240 -1.7113

10
CS and C=O, interaction energy -15 kJ/mol
C -1.4626 0.0873 -0.4734
S -0.0667 0.3753 -1.5887
H -1.1455 0.1309 0.5646
H -1.8232 -0.9143 -0.6925
H -2.2596 0.7982 -0.6649
H 0.1785 1.6353 -1.2158
C 1.6509 -0.5295 1.0072
O 0.8492 -0.3238 1.8853
H 2.3819 0.2320 0.7004
H 1.6971 -1.4915 0.4778

23
O=CCO[SiH3] and c1ccccc1, interaction energy -16 kJ/mol
O -0.7689 -2.2756 -2.1327
C -0.1703 -2.1451 -1.0957
C 0.9652 -1.1672 -0.9170
O 1.6146 -1.4495 0.3051
Si 2.9376 -0.6100 0.7880
H -0.4140 -2.7342 -0.1945
H 0.5442 -0.1562 -0.9206
H 1.6439 -1.2646 -1.7687
H 3.3408 -1.1867 2.0772
H 2.6261 0.8259 0.9380
H 4.0217 -0.7450 -0.2067
C -0.3894 1.9263 0.7789
C -0.8209 0.8307 1.5195
C -1.7966 -0.0169 1.0033
C -2.3378 0.2280 -0.2551
C -1.9036 1.3217 -0.9976
C -0.9312 2.1720 -0.4799
H 0.3685 2.5849 1.1792
H -0.3972 0.6359 2.4948
H -2.1321 -0.8679 1.5797
H -3.0860 -0.4372 -0.6619
H -2.3193 1.5075 -1.9777
H -0.5954 3.0230 -1.0557